Computed positions (bohr) and forces (hartree/bohr, ±0.00018), distorted molecules. Atoms in the order of the SMILES, hydrogens last

FC(F)(F)c1cccc(-c2ccccc2)c1

Energy above the relaxed shape: 0.0724 hartree

| atom | x (bohr) | y (bohr) | z (bohr) | Fx (hartree/bohr) | Fy (hartree/bohr) | Fz (hartree/bohr) |
| --- | --- | --- | --- | --- | --- | --- |
| F1 | 5.899 | -3.800 | -4.522 | -0.0248 | -0.0111 | 0.0083 |
| C2 | 4.431 | -4.796 | -2.690 | 0.0360 | -0.0459 | 0.0392 |
| F3 | 2.590 | -6.296 | -3.529 | 0.0012 | 0.0208 | -0.0184 |
| F4 | 6.021 | -6.633 | -1.453 | -0.0158 | 0.0354 | -0.0189 |
| C5 | 3.549 | -2.893 | -0.746 | 0.0385 | -0.0364 | -0.0030 |
| C6 | 5.168 | -2.411 | 1.217 | -0.0190 | 0.0633 | 0.0477 |
| C7 | 4.450 | -0.452 | 3.032 | -0.0123 | -0.0175 | -0.0319 |
| C8 | 2.188 | 0.801 | 2.641 | 0.0040 | -0.0453 | -0.0625 |
| C9 | 0.573 | 0.214 | 0.480 | 0.0379 | -0.0170 | 0.0538 |
| C10 | -1.823 | 1.379 | 0.247 | -0.0328 | 0.0138 | -0.0114 |
| C11 | -3.908 | 0.027 | -0.430 | -0.0854 | 0.0083 | -0.0158 |
| C12 | -6.443 | 1.279 | -0.729 | 0.0804 | -0.0051 | 0.0042 |
| C13 | -6.403 | 3.876 | -0.404 | -0.1172 | -0.0023 | -0.0076 |
| C14 | -4.374 | 5.169 | 0.466 | -0.0211 | 0.0206 | -0.0171 |
| C15 | -2.205 | 3.951 | 0.615 | 0.1075 | 0.0183 | 0.0457 |
| C16 | 1.212 | -1.859 | -0.953 | -0.0040 | 0.0240 | -0.0297 |
| H17 | 6.959 | -3.138 | 1.585 | 0.0240 | -0.0222 | -0.0085 |
| H18 | 5.537 | 0.160 | 4.667 | 0.0045 | -0.0113 | -0.0062 |
| H19 | 1.597 | 2.065 | 3.950 | -0.0190 | 0.0421 | 0.0351 |
| H20 | -3.975 | -1.967 | -0.785 | 0.0101 | -0.0075 | 0.0021 |
| H21 | -8.047 | 0.211 | -1.348 | -0.0044 | -0.0015 | 0.0004 |
| H22 | -8.432 | 4.938 | -0.589 | 0.0545 | -0.0245 | 0.0023 |
| H23 | -4.534 | 7.143 | 0.649 | 0.0027 | 0.0193 | 0.0084 |
| H24 | -0.453 | 5.058 | 1.375 | -0.0320 | -0.0191 | -0.0192 |
| H25 | 0.248 | -2.349 | -2.679 | -0.0134 | 0.0006 | 0.0027 |

C=C/C=C(/OC(C)=O)C(=O)CO

Energy above the relaxed shape: 0.1388 hartree

| atom | x (bohr) | y (bohr) | z (bohr) | Fx (hartree/bohr) | Fy (hartree/bohr) | Fz (hartree/bohr) |
| --- | --- | --- | --- | --- | --- | --- |
| C1 | 2.140 | 6.473 | 3.390 | -0.0256 | -0.1263 | -0.0421 |
| C2 | 2.318 | 3.822 | 2.278 | -0.0002 | 0.1876 | 0.0788 |
| C3 | 0.238 | 2.440 | 1.916 | -0.0560 | 0.0338 | 0.0202 |
| C4 | 0.288 | 0.265 | 0.906 | -0.0255 | -0.1248 | -0.0912 |
| O5 | -2.044 | -1.142 | 0.535 | -0.0064 | 0.0143 | -0.0145 |
| C6 | -3.408 | -0.797 | -2.008 | 0.0090 | -0.0867 | 0.1034 |
| C7 | -5.569 | -2.612 | -2.176 | -0.0365 | 0.1251 | 0.0798 |
| O8 | -2.476 | 0.467 | -3.444 | 0.0368 | 0.0785 | -0.0869 |
| C9 | 2.482 | -1.124 | -0.374 | 0.0169 | 0.0303 | 0.0736 |
| O10 | 4.672 | -0.229 | -0.227 | -0.0435 | -0.0302 | -0.0232 |
| C11 | 1.868 | -3.800 | -1.032 | 0.0669 | -0.0124 | -0.1245 |
| O12 | 4.347 | -5.099 | -1.949 | 0.0016 | 0.0606 | 0.0299 |
| H13 | 0.406 | 7.187 | 4.121 | -0.0128 | 0.0020 | -0.0004 |
| H14 | 3.742 | 7.481 | 3.757 | 0.0421 | 0.0241 | 0.0041 |
| H15 | 4.085 | 3.371 | 1.791 | 0.0594 | -0.0259 | -0.0196 |
| H16 | -1.616 | 3.145 | 2.358 | -0.0030 | 0.0055 | 0.0079 |
| H17 | -5.106 | -4.380 | -1.939 | 0.0302 | -0.0967 | -0.0042 |
| H18 | -6.835 | -1.994 | -3.614 | -0.0074 | -0.0068 | -0.0107 |
| H19 | -6.450 | -2.199 | -0.104 | 0.0063 | -0.0087 | -0.0493 |
| H20 | 1.136 | -5.138 | 0.215 | -0.0219 | -0.0051 | 0.0254 |
| H21 | 0.948 | -3.763 | -3.083 | -0.0007 | 0.0000 | 0.0504 |
| H22 | 5.633 | -3.656 | -1.674 | -0.0296 | -0.0384 | -0.0068 |